**Bond strengths, computed (isolated molecules, 298.15 K, machine-learned potential, ±0.5 kcal/mol)**

OCN(O)c1cnoc1:

bond,radicals formed,bond dissociation enthalpy (kcal/mol)
N-O,OC[N]c1cnoc1 + [OH] (hydroxyl radical),51.7
C-N,[CH2]O + O[N]c1cnoc1,62.2
O-H,[O]N(CO)c1cnoc1 + [H] (hydrogen atom),74.4
C-N,OC[N]O + [c]1cnoc1,89.6
C-O,[OH] (hydroxyl radical) + [CH2]N(O)c1cnoc1,94.4
C-H,O[CH]N(O)c1cnoc1 + [H] (hydrogen atom),97.2
O-H,[O]CN(O)c1cnoc1 + [H] (hydrogen atom),108.4
C-H,OCN(O)c1[c]noc1 + [H] (hydrogen atom),117.3
C-H,OCN(O)c1[c]onc1 + [H] (hydrogen atom),119.6

NCCNC(=O)OCF:

bond,radicals formed,bond dissociation enthalpy (kcal/mol)
C-C,[CH2]N + [CH2]NC(=O)OCF,78.7
C-N,[NH2] (amino radical) + [CH2]CNC(=O)OCF,88.1
C-H,N[CH]CNC(=O)OCF + [H] (hydrogen atom),91.7
C-H,NC[CH]NC(=O)OCF + [H] (hydrogen atom),93.1
C-O,NCCNC([O])=O + [CH2]F,94.5
C-O,NCCN[C]=O + [O]CF,94.8
C-N,[CH2]CN + [NH]C(=O)OCF,100.0
N-H,[NH]CCNC(=O)OCF + [H] (hydrogen atom),100.1
C-H,NCCNC(=O)O[CH]F + [H] (hydrogen atom),101.7
C-N,[NH]CCN + O=[C]OCF,103.7
N-H,NCC[N]C(=O)OCF + [H] (hydrogen atom),110.1
C-F,[CH2]OC(=O)NCCN + [F] (fluorine atom),115.8

CCC(O)=CS(C)(=O)=O:

bond,radicals formed,bond dissociation enthalpy (kcal/mol)
C-S,CCC(O)=C[S](=O)=O + [CH3] (methyl radical),72.3
C-C,[CH3] (methyl radical) + [CH2]C(O)=CS(C)(=O)=O,80.6
C-H,C[CH]C(O)=CS(C)(=O)=O + [H] (hydrogen atom),88.7
C-S,[CH]=C(O)CC + C[S](=O)=O,90.6
O-H,CCC([O])=CS(C)(=O)=O + [H] (hydrogen atom),95.8
C-H,[CH2]CC(O)=CS(C)(=O)=O + [H] (hydrogen atom),102.2
C-C,[CH2]C (ethyl radical) + CS(=O)(=O)C=[C]O,102.6
C-H,[CH2]S(=O)(=O)C=C(O)CC + [H] (hydrogen atom),103.6
C-O,CC[C]=CS(C)(=O)=O + [OH] (hydroxyl radical),115.3
C-H,CCC(O)=[C]S(C)(=O)=O + [H] (hydrogen atom),115.3

CC(C)(C)CSCF:

bond,radicals formed,bond dissociation enthalpy (kcal/mol)
C-S,CC(C)(C)C[S] + [CH2]F,74.3
C-S,[CH2]C(C)(C)C + FC[S],74.5
C-C,C[C](C)C (tert-butyl radical) + [CH2]SCF,80.9
C-C,[CH3] (methyl radical) + C[C](C)CSCF,85.7
C-H,CC(C)(C)[CH]SCF + [H] (hydrogen atom),94.4
C-H,CC(C)(C)CS[CH]F + [H] (hydrogen atom),95.5
C-H,[CH2]C(C)(C)CSCF + [H] (hydrogen atom),102.2
C-F,[CH2]SCC(C)(C)C + [F] (fluorine atom),104.6